# Calculated conformers of C[Si](C)(C)[C@@]12CCCN[C@]1([N+](=O)[O-])[C@H](N)CNC2 (isolated molecules, atoms numbered as in the SMILES, hydrogens last, ±0.1 kcal/mol)

conformer: shape, energy above the lowest (kcal/mol)
1: C1-Si2-C5-C6 85°; N9-C10-N11-O12 -22°; C10-C14-N15-H36 -166°; Si2 on C5 equatorial; C18 on C5 axial; N11 on C10 axial; C14 on C10 equatorial; Si2 on C5 axial; C6 on C5 equatorial; N9 on C10 axial; N11 on C10 equatorial; N15 on C14 equatorial, 0.00
2: C1-Si2-C5-C6 -45°; N9-C10-N11-O12 -139°; C10-C14-N15-H36 -155°; Si2 on C5 equatorial; C18 on C5 axial; N11 on C10 axial; C14 on C10 equatorial; Si2 on C5 axial; C6 on C5 equatorial; N9 on C10 axial; N11 on C10 equatorial; N15 on C14 equatorial, 0.86
3: C1-Si2-C5-C6 -170°; N9-C10-N11-O12 -18°; C10-C14-N15-H36 -168°; hydrogen bond N9-H···N15 2.24 Å, 4.78